Electron affinities of radicals, calculated (isolated molecules, 298.15 K, from a machine-learned potential, ±2 kJ/mol):

radical: anion; electron affinity (kJ/mol)
CN=C(C[O])CC(C)(C)C: CN=C(C[O-])CC(C)(C)C; 225
CN=C([CH]C(=O)O)CO: CN=C([CH-]C(=O)O)CO; 273
CN=C(CO)CC([O])=O: CN=C(CO)CC(=O)[O-]; 394